# Reaction thermochemistry, calculated (isolated molecules, 298.15 K, from a machine-learned potential, ±0.8 kcal/mol)

reaction	type	heat of reaction (kcal/mol)	ΔG (kcal/mol)
Cc1cccc(CCC(F)(F)F)c1 + chlorine, ClCl -> Cc1cc(CCC(F)(F)F)ccc1Cl + hydrogen chloride, Cl	chlorination of the aromatic ring	-30.0	-28.8
Cc1cccc(CCC(F)(F)F)c1 + chlorine, ClCl -> Cc1cccc(C(Cl)CC(F)(F)F)c1 + hydrogen chloride, Cl	chlorination of a saturated carbon	-27.0	-26.0
Cc1cccc(CCC(F)(F)F)c1 + chlorine, ClCl -> Cc1cccc(CC(Cl)C(F)(F)F)c1 + hydrogen chloride, Cl	chlorination of a saturated carbon	-25.3	-24.3
Cc1cccc(CCC(F)(F)F)c1 + nitric acid, O[N+](=O)[O-] -> Cc1cc(CCC(F)(F)F)ccc1[N+](=O)[O-] + water, O	nitration of the aromatic ring with nitric acid	-28.4	-25.9
C#Cc1ncc(N(C)C)cn1 + chlorine, ClCl -> C#Cc1ncc(N(C)C)c(Cl)n1 + hydrogen chloride, Cl	chlorination of the aromatic ring	-28.6	-27.4
C#Cc1ncc(N(C)C)cn1 + hydrogen, [H][H] -> C=Cc1ncc(N(C)C)cn1	hydrogenation of the C#C bond to C=C	-45.8	-36.8
C#Cc1ncc(N(C)C)cn1 + chlorine, ClCl -> C#Cc1ncc(N(C)CCl)cn1 + hydrogen chloride, Cl	chlorination of a saturated carbon	-32.0	-31.2
C#Cc1ncc(N(C)C)cn1 + nitric acid, O[N+](=O)[O-] -> C#Cc1ncc(N(C)C)c([N+](=O)[O-])n1 + water, O	nitration of the aromatic ring with nitric acid	-22.9	-21.7
CC(CC1CC1)CN(C)C + methane, C -> ethylcyclopropane, CCC1CC1 + CCCN(C)C	exchange of groups with methane	4.5	1.6
CC(CC1CC1)CN(C)C + hydrogen, [H][H] -> CC(C)CC(C)CN(C)C	opening of the three-membered ring with hydrogen	-37.0	-29.4
CC(CC1CC1)CN(C)C + chlorine, ClCl -> CC(CC1CC1Cl)CN(C)C + hydrogen chloride, Cl	chlorination of a saturated carbon	-29.0	-28.4
CC(CC1CC1)CN(C)C + chlorine, ClCl -> CC(CN(C)C)CC1(Cl)CC1 + hydrogen chloride, Cl	chlorination of a saturated carbon	-31.0	-30.2
C=CC(OC(=O)CS)c1ccco1 + water, O -> O=C(CS)OC(CCO)c1ccco1	addition of water to the C=C bond	-12.2	0.3
C=CC(OC(=O)CS)c1ccco1 + hydrogen chloride, Cl -> O=C(CS)OC(CCCl)c1ccco1	addition of hydrogen chloride to the C=C bond	-17.3	-5.9
C=CC(OC(=O)CS)c1ccco1 + water, O -> C=CC(O)c1ccco1 + O=C(O)CS	hydrolysis of the C(=O)-O bond	3.4	1.5
C=CC(OC(=O)CS)c1ccco1 + methane, C -> C=CC(OC=O)c1ccco1 + CCS	exchange of groups with methane	7.7	5.8